Bond strengths (calculated, isolated molecules, 298.15 K, some bonds left out, ±0.5 kcal/mol)

OB(O)n1cnnc1Cl

bond: radicals formed, bond dissociation enthalpy (kcal/mol)
- C-Cl: OB(O)n1[c]nnc1 + [Cl] (chlorine atom), 94.8
- O-H: [O]B(O)n1cnnc1Cl + [H] (hydrogen atom), 116.0
- B-N: O[B]O + ClC1=NN=C[N]1, 116.2
- C-H: OB(O)n1[c]nnc1Cl + [H] (hydrogen atom), 118.4
- B-O: [OH] (hydroxyl radical) + O[B]n1cnnc1Cl, 146.2

OB(O)n1ncc2ccccc21

- C-H: OB(O)n1ncc2cc[c]cc21 + [H] (hydrogen atom), 112.8
- C-H: OB(O)n1ncc2c[c]ccc21 + [H] (hydrogen atom), 113.3
- C-H: OB(O)n1ncc2[c]cccc21 + [H] (hydrogen atom), 113.4
- C-H: OB(O)n1ncc2ccc[c]c21 + [H] (hydrogen atom), 115.2
- C-H: OB(O)n1n[c]c2ccccc21 + [H] (hydrogen atom), 116.5
- O-H: [O]B(O)n1ncc2ccccc21 + [H] (hydrogen atom), 120.8
- B-N: O[B]O + C1=N[N]c2ccccc21, 125.3
- B-O: [OH] (hydroxyl radical) + O[B]n1ncc2ccccc21, 151.4

OB(O)n1nccc1Cl

- C-Cl: OB(O)n1[c]ccn1 + [Cl] (chlorine atom), 98.4
- C-H: OB(O)n1n[c]cc1Cl + [H] (hydrogen atom), 117.0
- O-H: [O]B(O)n1nccc1Cl + [H] (hydrogen atom), 119.0
- C-H: OB(O)n1nc[c]c1Cl + [H] (hydrogen atom), 121.7
- B-N: O[B]O + ClC1=CC=N[N]1, 126.2
- B-O: [OH] (hydroxyl radical) + O[B]n1nccc1Cl, 150.0

OB(O)n1nccn1

- C-H: OB(O)n1n[c]cn1 + [H] (hydrogen atom), 117.8
- O-H: [O]B(O)n1nccn1 + [H] (hydrogen atom), 120.4
- B-O: [OH] (hydroxyl radical) + O[B]n1nccn1, 151.5

OB(O)n1nnc(C(F)(F)F)n1

- C-C: OB(O)n1n[c]nn1 + F[C](F)F, 112.2
- C-F: OB(O)n1nnc([C](F)F)n1 + [F] (fluorine atom), 120.5
- O-H: [O]B(O)n1nnc(C(F)(F)F)n1 + [H] (hydrogen atom), 121.9
- B-N: O[B]O + FC(F)(F)C1=N[N]N=N1, 138.0
- B-O: [OH] (hydroxyl radical) + O[B]n1nnc(C(F)(F)F)n1, 152.9

OB(O)n1nnc(O)n1

- O-H: [O]c1nnn(B(O)O)n1 + [H] (hydrogen atom), 93.4
- C-O: OB(O)n1n[c]nn1 + [OH] (hydroxyl radical), 120.8
- O-H: [O]B(O)n1nnc(O)n1 + [H] (hydrogen atom), 121.1
- B-N: O[B]O + OC1=N[N]N=N1, 125.0
- B-O: [OH] (hydroxyl radical) + O[B]n1nnc(O)n1, 152.3

OB(O)n1nnnc1Br

- C-Br: OB(O)n1[c]nnn1 + [Br] (bromine atom), 77.6
- O-H: [O]B(O)n1nnnc1Br + [H] (hydrogen atom), 114.4
- B-N: O[B]O + BrC1=NN=N[N]1, 122.2
- B-O: [OH] (hydroxyl radical) + O[B]n1nnnc1Br, 146.2

OB(O)n1nnnc1CCc1ccnnc1

- C-C: [CH2]c1nnnn1B(O)O + [CH2]c1ccnnc1, 71.0
- C-H: OB(O)n1nnnc1C[CH]c1ccnnc1 + [H] (hydrogen atom), 90.1
- C-H: OB(O)n1nnnc1[CH]Cc1ccnnc1 + [H] (hydrogen atom), 91.5
- C-C: [CH2]Cc1nnnn1B(O)O + [c]1ccnnc1, 104.4
- C-H: OB(O)n1nnnc1CCc1[c]nncc1 + [H] (hydrogen atom), 108.4
- C-H: OB(O)n1nnnc1CCc1c[c]nnc1 + [H] (hydrogen atom), 109.0
- C-H: OB(O)n1nnnc1CCc1[c]cnnc1 + [H] (hydrogen atom), 112.0
- C-C: OB(O)n1[c]nnn1 + [CH2]Cc1ccnnc1, 116.9
- O-H: [O]B(O)n1nnnc1CCc1ccnnc1 + [H] (hydrogen atom), 122.9
- B-N: O[B]O + c1cc(CCC2=NN=N[N]2)cnn1, 134.3
- B-O: [OH] (hydroxyl radical) + O[B]n1nnnc1CCc1ccnnc1, 153.6